Conformers (calculated, gas phase, atoms numbered as in the SMILES, hydrogens last, ±0.4 kJ/mol):

N#Cc1[nH]ncc1S

conformer,shape,energy above the lowest (kJ/mol)
1,C6-C7-S8-H11 179°,0.00
2,C6-C7-S8-H11 -1°,3.36

COC(=O)c1cc(C#C[C@@](C)(N(C)C)n2cncn2)sn1

conformer,shape,energy above the lowest (kJ/mol)
1,C1-O2-C3-O4 0°; O2-C3-C5-C6 180°; C9-C10-N12-C13 -168°; C9-C10-N15-C16 -20°,0.00
2,C1-O2-C3-O4 0°; O2-C3-C5-C6 179°; C9-C10-N12-C13 -75°; C9-C10-N15-C16 -154°,2.59
3,C1-O2-C3-O4 0°; O2-C3-C5-C6 -179°; C9-C10-N12-C13 -75°; C9-C10-N15-C16 -154°,2.89
4,C1-O2-C3-O4 0°; O2-C3-C5-C6 180°; C9-C10-N12-C13 61°; C9-C10-N15-C16 -11°,3.49
5,C1-O2-C3-O4 0°; O2-C3-C5-C6 0°; C9-C10-N12-C13 63°; C9-C10-N15-C16 -22°,4.71

O/N=C(\C(F)F)[C@@H]1CCCN1

conformer,shape,energy above the lowest (kJ/mol)
1,H12-O1-N2-C3 -178°; N2-C3-C4-F5 -85°; N2-C3-C7-C8 113°,0.00
2,H12-O1-N2-C3 -179°; N2-C3-C4-F5 -85°; N2-C3-C7-C8 -116°,5.07
3,H12-O1-N2-C3 -179°; N2-C3-C4-F5 -75°; N2-C3-C7-C8 18°,6.25
4,H12-O1-N2-C3 180°; N2-C3-C4-F5 148°; N2-C3-C7-C8 126°,6.98
5,H12-O1-N2-C3 -180°; N2-C3-C4-F5 63°; N2-C3-C7-C8 -118°,7.59

O=C=C(C=O)Cc1ccco1

conformer,shape,energy above the lowest (kJ/mol)
1,C2-C3-C4-O5 -180°; C2-C3-C6-C7 -5°; C3-C6-C7-C8 -119°,0.00
2,C2-C3-C4-O5 -179°; C2-C3-C6-C7 93°; C3-C6-C7-C8 102°,0.09
3,C2-C3-C4-O5 180°; C2-C3-C6-C7 34°; C3-C6-C7-C8 119°,0.41
4,C2-C3-C4-O5 -2°; C2-C3-C6-C7 -100°; C3-C6-C7-C8 -111°,10.64

CC(=O)Oc1ccc2ccc(S(C)(=O)=O)nc2c1

conformer,shape,energy above the lowest (kJ/mol)
1,C1-C2-O4-C5 -180°; C2-O4-C5-C6 -62°; C10-C11-S12-C13 145°,0.00
2,C1-C2-O4-C5 179°; C2-O4-C5-C6 58°; C10-C11-S12-C13 146°,0.38
3,C1-C2-O4-C5 -180°; C2-O4-C5-C6 -63°; C10-C11-S12-C13 178°,1.03

Cc1[nH]nnc1C(=O)N(CN[C@@H]1CC[C@H]1C=O)[C@H]1CN1

conformer,shape,energy above the lowest (kJ/mol)
1,N5-C6-C7-O8 153°; C6-C7-N9-C10 -15°; C7-N9-C10-N11 101°; N9-C10-N11-C12 179°; C10-N11-C12-C13 175°,0.00
2,N5-C6-C7-O8 149°; C6-C7-N9-C10 178°; C7-N9-C10-N11 104°; N9-C10-N11-C12 -68°; C10-N11-C12-C13 -165°,0.77
3,N5-C6-C7-O8 -143°; C6-C7-N9-C10 21°; C7-N9-C10-N11 83°; N9-C10-N11-C12 -62°; C10-N11-C12-C13 -78°,2.35
4,N5-C6-C7-O8 155°; C6-C7-N9-C10 174°; C7-N9-C10-N11 76°; N9-C10-N11-C12 175°; C10-N11-C12-C13 -82°,4.23
5,N5-C6-C7-O8 -162°; C6-C7-N9-C10 178°; C7-N9-C10-N11 -73°; N9-C10-N11-C12 -156°; C10-N11-C12-C13 -73°,7.42